## Isomers, computed (gas phase, 298.15 K)

### C8H13NO (±0.5 kcal/mol)

| isomer | ΔH relative to the lowest isomer listed (kcal/mol) |
| --- | --- |
| CC(=O)C/C=N/CC1CC1 | 0.0 |
| C=C[C@H](O/C=C\N)C(=C)C | 13.2 |

### C8H13NO (±0.2 kcal/mol)

| isomer | ΔH relative to the lowest isomer listed (kcal/mol) |
| --- | --- |
| C=C(C)/C(CC1CC1)=N/O | 0.0 |
| C=C(C)/C(CC1CC1)=N\O | 3.3 |

### C11H14F6N2O4 (±0.3 kcal/mol)

| isomer | ΔH relative to the lowest isomer listed (kcal/mol) |
| --- | --- |
| OCC/C(=N\OC(F)(F)F)[C@]12CNCO[C@H]1[C@H](OC(F)(F)F)C2 | 0.0 |
| OCC/C(=N/OC(F)(F)F)[C@]12CNCO[C@H]1[C@@H](OC(F)(F)F)C2 | 2.2 |
| OCC/C(=N/OC(F)(F)F)[C@]12CNCO[C@@H]1[C@@H](OC(F)(F)F)C2 | 11.6 |

### C13H15N5O (±0.8 kcal/mol)

| isomer | ΔH relative to the lowest isomer listed (kcal/mol) |
| --- | --- |
| NCc1cccc(NC(=O)Nc2ccc(N)cc2)n1 | 0.0 |
| CC(C)(C)c1n[nH]nc1[C@H](O)c1ccncc1C#N | 49.7 |
| CC(C)(C)n1nnc(Nc2ccc3ccoc3c2)n1 | 50.3 |
| CN(C)c1[nH]ncc1NC(=O)N1Cc2ccccc21 | 66.7 |
| N[C@H](/N=C/[C@H]1CCc2ccccc2C1)c1nnno1 | 77.2 |
| CC#Cn1ncc(CNc2ccccc2NN)c1O | 109.5 |

### C7H15N5O3S (±0.3 kcal/mol)

| isomer | ΔH relative to the lowest isomer listed (kcal/mol) |
| --- | --- |
| CC(C)N(O)[C@H]1N[C@H](S(N)(=O)=O)N[C@@H]1C#N | 0.0 |
| CC(C)N(O)[C@H]1N[C@H](S(N)(=O)=O)N[C@H]1C#N | 0.0 |
| CC(C)N(O)[C@H]1N[C@@H](S(N)(=O)=O)N[C@@H]1C#N | 0.8 |
| CC(C)N(O)[C@H]1N[C@@H](S(N)(=O)=O)N[C@H]1C#N | 3.8 |

### C9H11NO3 (±0.2 kcal/mol)

| isomer | ΔH relative to the lowest isomer listed (kcal/mol) |
| --- | --- |
| CC(=O)O[C@@H]1C=C[C@H](C(N)=O)C=C1 | 0.0 |
| CC(=O)O[C@@H]1C=C[C@@H](C(N)=O)C=C1 | 1.6 |

### C8H9NO2S (±0.2 kcal/mol)

| isomer | ΔH relative to the lowest isomer listed (kcal/mol) |
| --- | --- |
| CC(=O)N[C@H]1O[C@H]1c1cccs1 | 0.0 |
| CC(=O)N[C@H]1O[C@@H]1c1cccs1 | 1.1 |

### C17H18Cl2N2O2S (±0.3 kcal/mol)

| isomer | ΔH relative to the lowest isomer listed (kcal/mol) |
| --- | --- |
| O=S(=O)(c1ccc2cncnc2c1)[C@H]1C[C@H](Cl)[C@H]2CCC[C@@H]2[C@@H]1Cl | 0.0 |
| O=S(=O)(c1ccc2cncnc2c1)[C@H]1C[C@H](Cl)[C@H]2CCC[C@@H]2[C@H]1Cl | 2.8 |
| O=S(=O)(c1ccc2cncnc2c1)[C@H]1C[C@H](Cl)[C@@H]2CCC[C@@H]2[C@H]1Cl | 2.8 |
| O=S(=O)(c1ccc2cncnc2c1)[C@H]1C[C@H](Cl)[C@@H]2CCC[C@@H]2[C@@H]1Cl | 3.4 |